**Computed electron affinities of radicals (gas phase, 298.15 K, machine-learned potential, ±2 kJ/mol)**

radical,anion,electron affinity (kJ/mol)
N#C[CH]SCCO,N#C[CH-]SCCO,205.1
N#CCSCC[O],N#CCSCC[O-],262.4
[C]#CCNC(=O)NCNC(C)=O,[C-]#CCNC(=O)NCNC(C)=O,332.6
C#CC[N]C(=O)NCNC(C)=O,C#CC[N-]C(=O)NCNC(C)=O,292.1
C#CCNC(=O)[N]CNC(C)=O,C#CCNC(=O)[N-]CNC(C)=O,298.8
C#CCNC(=O)NC[N]C(C)=O,C#CCNC(=O)NC[N-]C(C)=O,319.9
C#CCNC(=O)NCNC([CH2])=O,C#CCNC(=O)NCNC([CH2-])=O,185.8